Computed electron affinities of radicals (gas phase, 298.15 K, ±0.02 eV)

| radical | anion | electron affinity (eV) |
| --- | --- | --- |
| [CH2]C(=O)NC1CCCCC1CN | [CH2-]C(=O)NC1CCCCC1CN | 1.499 |
| CC(=O)NC1CCCCC1[NH] | CC(=O)NC1CCCCC1[NH-] | 1.594 |
| [CH2]C(=O)NC1CCCCC1Cc1ccccc1 | [CH2-]C(=O)NC1CCCCC1Cc1ccccc1 | 1.662 |
| [CH2]C(=O)NC1CCCCC1N | [CH2-]C(=O)NC1CCCCC1N | 1.675 |
| [CH2]C(=O)NC1CCCCC1CO | [CH2-]C(=O)NC1CCCCC1CO | 2.069 |
| CC(=O)[N]C1CCCCC1Cc1ccccc1 | CC(=O)[N-]C1CCCCC1Cc1ccccc1 | 2.812 |
| CC(=O)[N]C1CCCCC1N | CC(=O)[N-]C1CCCCC1N | 2.851 |
| CC(=O)[N]C1CCCCC1CN | CC(=O)[N-]C1CCCCC1CN | 2.889 |
| CC(=O)[N]C1CCCCC1CO | CC(=O)[N-]C1CCCCC1CO | 3.124 |